Calculated positions (Å), relaxed molecules. Atoms in no particular order

C1: at (-3.393, 1.146, 2.383)
S2: at (2.250, -2.322, -1.108)
C3: at (-2.527, 0.461, 0.248)
O4: at (2.222, 1.006, -1.838)
H5: at (3.533, -2.043, -3.127)
C6: at (-1.013, 1.122, 2.008)
N7: at (1.108, 0.597, 0.133)
C8: at (-2.094, 1.357, 2.843)
C9: at (-3.610, 0.700, 1.085)
H10: at (2.007, -1.131, -3.196)
H11: at (-0.363, 0.044, -1.201)
H12: at (-4.617, 0.539, 0.727)
C13: at (-0.106, 0.413, -0.205)
C14: at (2.475, -2.059, -2.877)
C15: at (-1.226, 0.670, 0.703)
H16: at (-1.929, 1.704, 3.853)
H17: at (1.999, -2.900, -3.376)
H18: at (3.105, -0.919, 0.589)
H19: at (-4.232, 1.330, 3.038)
C20: at (2.102, 0.351, -0.827)
H21: at (3.987, -0.658, -0.945)
H22: at (0.002, 1.280, 2.346)
C23: at (3.010, -0.800, -0.487)
H24: at (-2.688, 0.112, -0.765)

Bonds of each atom but hydrogen, with their lengths:
C1: C8 1.394, C9 1.390, H19 1.080
S2: C14 1.803, C23 1.811
C3: C9 1.389, C15 1.394, H24 1.083
O4: C20 1.211
C6: C8 1.386, C15 1.397, H22 1.081
N7: C13 1.274, C20 1.404
C8: C1 1.394, C6 1.386, H16 1.081
C9: C1 1.390, C3 1.389, H12 1.081
C13: N7 1.274, H11 1.093, C15 1.465
C14: S2 1.803, H5 1.087, H10 1.087, H17 1.088
C15: C3 1.394, C6 1.397, C13 1.465
C20: O4 1.211, N7 1.404, C23 1.505
C23: S2 1.811, H18 1.087, C20 1.505, H21 1.088

Double bonds: O4=C20, N7=C13
Aromatic bonds: C1:C8, C1:C9, C3:C9, C3:C15, C6:C8, C6:C15

SMILES: CSCC(=O)/N=C/c1ccccc1

Atoms in the order of the SMILES: C14, S2, C23, C20, O4, N7, C13, C15, C3, C9, C1, C8, C6

H1: at (-0.262, 0.907, 1.063)
C2: at (1.097, 1.390, -1.493)
C3: at (0.736, 2.467, -2.296)
O4: at (-1.783, -2.322, 1.607)
C5: at (-0.385, 2.358, -3.106)
O6: at (1.889, 0.314, 2.263)
C7: at (0.354, 0.213, -1.498)
H8: at (-0.118, -0.622, 4.361)
N9: at (-0.917, -2.229, 0.500)
C10: at (-0.350, -0.063, 1.549)
H11: at (1.544, -1.252, 4.230)
C12: at (0.829, -0.220, 2.502)
Cl13: at (-0.844, 3.693, -4.110)
H14: at (1.313, 3.380, -2.296)
H15: at (1.965, 1.469, -0.852)
C16: at (-0.247, -1.140, 0.504)
H17: at (0.774, -1.874, -1.194)
H18: at (-2.240, -3.147, 1.431)
H19: at (1.721, -0.769, -0.187)
C20: at (-1.147, 1.196, -3.125)
H21: at (-2.017, 1.134, -3.762)
H22: at (0.175, -2.046, 3.387)
H23: at (-1.362, -0.776, -2.322)
C24: at (0.734, -0.951, -0.617)
C25: at (0.610, -1.098, 3.700)
C26: at (-0.772, 0.131, -2.318)
H27: at (-1.295, -0.143, 2.078)

Bonds of each atom but hydrogen, with their lengths:
C2: C3 1.391, C7 1.392, H15 1.082
C3: C2 1.391, C5 1.387, H14 1.080
O4: N9 1.409, H18 0.959
C5: C3 1.387, Cl13 1.732, C20 1.390
O6: C12 1.211
C7: C2 1.392, C24 1.508, C26 1.395
N9: O4 1.409, C16 1.279
C10: H1 1.089, C12 1.524, C16 1.504, H27 1.086
C12: O6 1.211, C10 1.524, C25 1.501
Cl13: C5 1.732
C16: N9 1.279, C10 1.504, C24 1.502
C20: C5 1.390, H21 1.080, C26 1.388
C24: C7 1.508, C16 1.502, H17 1.089, H19 1.092
C25: H8 1.092, H11 1.085, C12 1.501, H22 1.089
C26: C7 1.395, C20 1.388, H23 1.082

Double bonds: O6=C12, N9=C16
Aromatic bonds: C2:C3, C2:C7, C3:C5, C5:C20, C7:C26, C20:C26

SMILES: CC(=O)C/C(Cc1ccc(Cl)cc1)=N\O

Atoms in the order of the SMILES: C25, C12, O6, C10, C16, C24, C7, C26, C20, C5, Cl13, C3, C2, N9, O4